# Bond strengths (calculated, isolated molecules, 298.15 K, some bonds left out, ±2 kJ/mol)

## CS(=O)(=O)CC(O)C(O)OC(F)(F)F

bond	radicals formed	bond dissociation enthalpy (kJ/mol)
C-S	C[S](=O)=O + [CH2]C(O)C(O)OC(F)(F)F	302
C-S	[CH3] (methyl radical) + O=[S](=O)CC(O)C(O)OC(F)(F)F	304
C-C	CS(=O)(=O)C[CH]O + O[CH]OC(F)(F)F	354
C-C	[CH2]S(C)(=O)=O + O[CH]C(O)OC(F)(F)F	381
C-H	CS(=O)(=O)C[C](O)C(O)OC(F)(F)F + [H] (hydrogen atom)	386
C-O	CS(=O)(=O)C[CH]C(O)OC(F)(F)F + [OH] (hydroxyl radical)	394
C-O	CS(=O)(=O)CC(O)[CH]O + [O]C(F)(F)F	414
C-H	CS(=O)(=O)CC(O)[C](O)OC(F)(F)F + [H] (hydrogen atom)	415
C-H	CS(=O)(=O)[CH]C(O)C(O)OC(F)(F)F + [H] (hydrogen atom)	419
C-O	CS(=O)(=O)CC(O)[CH]OC(F)(F)F + [OH] (hydroxyl radical)	427
C-O	CS(=O)(=O)CC(O)C([O])O + F[C](F)F	429
C-H	[CH2]S(=O)(=O)CC(O)C(O)OC(F)(F)F + [H] (hydrogen atom)	438
O-H	CS(=O)(=O)CC(O)C([O])OC(F)(F)F + [H] (hydrogen atom)	453
O-H	CS(=O)(=O)CC([O])C(O)OC(F)(F)F + [H] (hydrogen atom)	455
C-F	CS(=O)(=O)CC(O)C(O)O[C](F)F + [F] (fluorine atom)	535

## CS(=O)(=O)CC(O)CO

bond	radicals formed	bond dissociation enthalpy (kJ/mol)
C-S	[CH3] (methyl radical) + O=[S](=O)CC(O)CO	306
C-S	C[S](=O)=O + [CH2]C(O)CO	311
C-C	CS(=O)(=O)C[CH]O + [CH2]O	346
C-H	CS(=O)(=O)C[C](O)CO + [H] (hydrogen atom)	381
C-C	[CH2]S(C)(=O)=O + O[CH]CO	382
C-O	CS(=O)(=O)C[CH]CO + [OH] (hydroxyl radical)	398
C-H	CS(=O)(=O)CC(O)[CH]O + [H] (hydrogen atom)	399
C-O	[CH2]C(O)CS(C)(=O)=O + [OH] (hydroxyl radical)	406
C-H	CS(=O)(=O)[CH]C(O)CO + [H] (hydrogen atom)	421
C-H	[CH2]S(=O)(=O)CC(O)CO + [H] (hydrogen atom)	438
O-H	CS(=O)(=O)CC(O)C[O] + [H] (hydrogen atom)	446
O-H	CS(=O)(=O)CC([O])CO + [H] (hydrogen atom)	450

## CS(=O)C(O)C(O)Cc1ccc(C(F)(F)F)cc1

bond	radicals formed	bond dissociation enthalpy (kJ/mol)
C-S	C[S]=O + O[CH]C(O)Cc1ccc(C(F)(F)F)cc1	231
C-S	[CH3] (methyl radical) + O=[S]C(O)C(O)Cc1ccc(C(F)(F)F)cc1	243
C-C	CS(=O)C(O)[CH]O + [CH2]c1ccc(C(F)(F)F)cc1	318
C-C	CS(=O)[CH]O + O[CH]Cc1ccc(C(F)(F)F)cc1	358
C-H	CS(=O)C(O)[C](O)Cc1ccc(C(F)(F)F)cc1 + [H] (hydrogen atom)	383
C-H	CS(=O)C(O)C(O)[CH]c1ccc(C(F)(F)F)cc1 + [H] (hydrogen atom)	384
C-H	CS(=O)[C](O)C(O)Cc1ccc(C(F)(F)F)cc1 + [H] (hydrogen atom)	393
C-O	CS(=O)C(O)[CH]Cc1ccc(C(F)(F)F)cc1 + [OH] (hydroxyl radical)	410
C-O	CS(=O)[CH]C(O)Cc1ccc(C(F)(F)F)cc1 + [OH] (hydroxyl radical)	412
C-H	[CH2]S(=O)C(O)C(O)Cc1ccc(C(F)(F)F)cc1 + [H] (hydrogen atom)	424
C-C	[CH2]C(O)C(O)S(C)=O + FC(F)(F)c1cc[c]cc1	441
O-H	CS(=O)C(O)C([O])Cc1ccc(C(F)(F)F)cc1 + [H] (hydrogen atom)	462
C-C	CS(=O)C(O)C(O)Cc1cc[c]cc1 + F[C](F)F	468
C-H	CS(=O)C(O)C(O)Cc1[c]cc(C(F)(F)F)cc1 + [H] (hydrogen atom)	478
C-H	CS(=O)C(O)C(O)Cc1c[c]c(C(F)(F)F)cc1 + [H] (hydrogen atom)	483
C-F	CS(=O)C(O)C(O)Cc1ccc([C](F)F)cc1 + [F] (fluorine atom)	509

## CSC(O)C(O)CCl

bond	radicals formed	bond dissociation enthalpy (kJ/mol)
C-S	C[S] + O[CH]C(O)CCl	291
C-S	[CH3] (methyl radical) + OC([S])C(O)CCl	314
C-C	CS[CH]O + O[CH]CCl	336
C-Cl	[CH2]C(O)C(O)SC + [Cl] (chlorine atom)	355
C-C	CSC(O)[CH]O + [CH2]Cl	355
C-O	CS[CH]C(O)CCl + [OH] (hydroxyl radical)	379
C-H	CSC(O)[C](O)CCl + [H] (hydrogen atom)	383
C-H	CS[C](O)C(O)CCl + [H] (hydrogen atom)	384
C-O	CSC(O)[CH]CCl + [OH] (hydroxyl radical)	398
C-H	[CH2]SC(O)C(O)CCl + [H] (hydrogen atom)	399
C-H	CSC(O)C(O)[CH]Cl + [H] (hydrogen atom)	414
O-H	CSC([O])C(O)CCl + [H] (hydrogen atom)	428
O-H	CSC(O)C([O])CCl + [H] (hydrogen atom)	450

## CSCC(O)C(O)C(F)(F)F

bond	radicals formed	bond dissociation enthalpy (kJ/mol)
C-S	[CH3] (methyl radical) + OC(C[S])C(O)C(F)(F)F	312
C-S	C[S] + [CH2]C(O)C(O)C(F)(F)F	316
C-C	[CH2]SC + O[CH]C(O)C(F)(F)F	338
C-C	CSC[CH]O + O[CH]C(F)(F)F	349
C-C	CSCC(O)[CH]O + F[C](F)F	393
C-H	CSC[C](O)C(O)C(F)(F)F + [H] (hydrogen atom)	394
C-H	[CH2]SCC(O)C(O)C(F)(F)F + [H] (hydrogen atom)	396
C-H	CS[CH]C(O)C(O)C(F)(F)F + [H] (hydrogen atom)	401
C-O	CSC[CH]C(O)C(F)(F)F + [OH] (hydroxyl radical)	403
C-O	CSCC(O)[CH]C(F)(F)F + [OH] (hydroxyl radical)	405
C-H	CSCC(O)[C](O)C(F)(F)F + [H] (hydrogen atom)	406
O-H	CSCC(O)C([O])C(F)(F)F + [H] (hydrogen atom)	439
O-H	CSCC([O])C(O)C(F)(F)F + [H] (hydrogen atom)	451
C-F	CSCC(O)C(O)[C](F)F + [F] (fluorine atom)	533

## CSCC(O)C(O)c1ccccc1

bond	radicals formed	bond dissociation enthalpy (kJ/mol)
C-C	CSC[CH]O + O[CH]c1ccccc1	306
C-S	[CH3] (methyl radical) + OC(C[S])C(O)c1ccccc1	310
C-S	C[S] + [CH2]C(O)C(O)c1ccccc1	318
C-C	[CH2]SC + O[CH]C(O)c1ccccc1	346
C-H	CSCC(O)[C](O)c1ccccc1 + [H] (hydrogen atom)	349
C-O	CSCC(O)[CH]c1ccccc1 + [OH] (hydroxyl radical)	363
C-H	CSC[C](O)C(O)c1ccccc1 + [H] (hydrogen atom)	392
C-H	[CH2]SCC(O)C(O)c1ccccc1 + [H] (hydrogen atom)	394
C-H	CS[CH]C(O)C(O)c1ccccc1 + [H] (hydrogen atom)	396
C-O	CSC[CH]C(O)c1ccccc1 + [OH] (hydroxyl radical)	415
C-C	CSCC(O)[CH]O + [c]1ccccc1 (phenyl radical)	418
O-H	CSCC(O)C([O])c1ccccc1 + [H] (hydrogen atom)	447
O-H	CSCC([O])C(O)c1ccccc1 + [H] (hydrogen atom)	458
C-H	CSCC(O)C(O)c1c[c]ccc1 + [H] (hydrogen atom)	471
C-H	CSCC(O)C(O)c1cc[c]cc1 + [H] (hydrogen atom)	472
C-H	CSCC(O)C(O)c1[c]cccc1 + [H] (hydrogen atom)	477

## C[Si](C)(C)C(O)C(O)Cc1ccc(N)cc1

bond	radicals formed	bond dissociation enthalpy (kJ/mol)
C-C	C[Si](C)(C)C(O)[CH]O + [CH2]c1ccc(N)cc1	304
C-C	C[Si](C)(C)[CH]O + Nc1ccc(C[CH]O)cc1	334
C-Si	C[Si](C)C + Nc1ccc(CC(O)[CH]O)cc1	344
C-H	C[Si](C)(C)C(O)C(O)[CH]c1ccc(N)cc1 + [H] (hydrogen atom)	366
C-O	C[Si](C)(C)[CH]C(O)Cc1ccc(N)cc1 + [OH] (hydroxyl radical)	373
C-H	C[Si](C)(C)[C](O)C(O)Cc1ccc(N)cc1 + [H] (hydrogen atom)	374
N-H	C[Si](C)(C)C(O)C(O)Cc1ccc([NH])cc1 + [H] (hydrogen atom)	380
C-Si	[CH3] (methyl radical) + C[Si](C)C(O)C(O)Cc1ccc(N)cc1	386
C-H	C[Si](C)(C)C(O)[C](O)Cc1ccc(N)cc1 + [H] (hydrogen atom)	390
O-H	C[Si](C)(C)C([O])C(O)Cc1ccc(N)cc1 + [H] (hydrogen atom)	394
C-O	C[Si](C)(C)C(O)[CH]Cc1ccc(N)cc1 + [OH] (hydroxyl radical)	404
C-H	[CH2][Si](C)(C)C(O)C(O)Cc1ccc(N)cc1 + [H] (hydrogen atom)	422
C-N	C[Si](C)(C)C(O)C(O)Cc1cc[c]cc1 + [NH2] (amino radical)	436
C-C	[CH2]C(O)C(O)[Si](C)(C)C + Nc1cc[c]cc1	442
O-H	C[Si](C)(C)C(O)C([O])Cc1ccc(N)cc1 + [H] (hydrogen atom)	448
C-H	C[Si](C)(C)C(O)C(O)Cc1[c]cc(N)cc1 + [H] (hydrogen atom)	470
C-H	C[Si](C)(C)C(O)C(O)Cc1c[c]c(N)cc1 + [H] (hydrogen atom)	473

## C[Si](C)(C)CC(O)C(O)c1cccs1

bond	radicals formed	bond dissociation enthalpy (kJ/mol)
C-C	C[Si](C)(C)C[CH]O + O[CH]c1cccs1	308
C-O	C[Si](C)(C)CC(O)[CH]c1cccs1 + [OH] (hydroxyl radical)	349
C-H	C[Si](C)(C)CC(O)[C](O)c1cccs1 + [H] (hydrogen atom)	357
C-C	[CH2][Si](C)(C)C + O[CH]C(O)c1cccs1	360
C-Si	[CH3] (methyl radical) + C[Si](C)CC(O)C(O)c1cccs1	389
C-H	C[Si](C)(C)C[C](O)C(O)c1cccs1 + [H] (hydrogen atom)	389
C-Si	C[Si](C)C + [CH2]C(O)C(O)c1cccs1	390
C-O	C[Si](C)(C)C[CH]C(O)c1cccs1 + [OH] (hydroxyl radical)	408
C-H	C[Si](C)(C)[CH]C(O)C(O)c1cccs1 + [H] (hydrogen atom)	410
C-H	[CH2][Si](C)(C)CC(O)C(O)c1cccs1 + [H] (hydrogen atom)	424
C-C	C[Si](C)(C)CC(O)[CH]O + [c]1cccs1	442
O-H	C[Si](C)(C)CC(O)C([O])c1cccs1 + [H] (hydrogen atom)	446
O-H	C[Si](C)(C)CC([O])C(O)c1cccs1 + [H] (hydrogen atom)	450
C-H	C[Si](C)(C)CC(O)C(O)c1[c]ccs1 + [H] (hydrogen atom)	483
C-H	C[Si](C)(C)CC(O)C(O)c1c[c]cs1 + [H] (hydrogen atom)	483
C-H	C[Si](C)(C)CC(O)C(O)c1cc[c]s1 + [H] (hydrogen atom)	492